Calculated vibrations (isolated molecules, harmonic):

CC(=O)CCO/C=C/P(C)C, C8H15O2P

Frequencies (harmonic, cm-1): 34, 38, 58, 76, 100, 108, 137, 148, 201, 204, 239, 251, 285, 289, 362, 367, 402, 474, 580, 606, 692, 722, 770, 804, 834, 847, 856, 889, 943, 947, 960, 968, 985, 1017, 1117, 1125, 1190, 1208, 1227, 1263, 1314, 1316, 1328, 1346, 1364, 1399, 1434, 1466, 1468, 1469, 1476, 1477, 1482, 1487, 1523, 1653, 1771, 3023, 3025, 3038, 3043, 3047, 3076, 3098, 3110, 3111, 3117, 3128, 3129, 3148, 3164, 3193
Zero-point energy: 136.6 kcal/mol
Entropy at 298.15 K (vibrations below 60 cm^-1 counted as 60): 507.6 J/(mol K)
Rotational constants (GHz): 2.284, 0.291, 0.278

CC(=O)CCO/C=C\P(C)C, C8H15O2P

Frequencies (harmonic, cm-1): 30, 33, 50, 59, 90, 120, 182, 189, 195, 207, 231, 240, 272, 355, 365, 429, 486, 496, 610, 629, 688, 727, 731, 748, 770, 830, 863, 894, 924, 934, 943, 970, 970, 1023, 1058, 1101, 1137, 1208, 1222, 1238, 1311, 1322, 1327, 1377, 1382, 1404, 1411, 1462, 1466, 1470, 1472, 1478, 1484, 1484, 1506, 1659, 1771, 3028, 3031, 3031, 3046, 3050, 3101, 3108, 3116, 3117, 3126, 3128, 3139, 3147, 3163, 3179
Zero-point energy: 136.6 kcal/mol
Entropy at 298.15 K (vibrations below 60 cm^-1 counted as 60): 499.8 J/(mol K)
Rotational constants (GHz): 1.558, 0.541, 0.472

CC(=O)CCO/C=C\[SiH3], C6H12O2Si

Frequencies (harmonic, cm-1): 23, 37, 44, 89, 102, 138, 164, 212, 325, 362, 375, 442, 494, 561, 610, 669, 688, 747, 763, 787, 865, 936, 950, 962, 966, 968, 971, 1022, 1056, 1103, 1140, 1208, 1225, 1238, 1326, 1382, 1385, 1404, 1414, 1462, 1471, 1484, 1507, 1653, 1773, 2231, 2250, 2252, 3036, 3045, 3056, 3106, 3108, 3132, 3146, 3166, 3191
Zero-point energy: 104.7 kcal/mol
Entropy at 298.15 K (vibrations below 60 cm^-1 counted as 60): 449.0 J/(mol K)
Rotational constants (GHz): 2.013, 0.808, 0.718

CC(=O)CCO/C=C\c1ccc(N)cc1, C12H15NO2

Frequencies (harmonic, cm-1): 18, 34, 41, 73, 95, 109, 153, 170, 196, 255, 283, 291, 342, 377, 393, 415, 420, 468, 490, 512, 566, 621, 621, 646, 713, 734, 766, 777, 786, 830, 845, 853, 867, 931, 942, 957, 982, 983, 1013, 1033, 1063, 1094, 1114, 1128, 1149, 1202, 1210, 1227, 1242, 1260, 1308, 1314, 1340, 1361, 1374, 1400, 1401, 1443, 1466, 1470, 1476, 1481, 1509, 1557, 1622, 1655, 1673, 1702, 1776, 3032, 3034, 3056, 3104, 3110, 3136, 3139, 3162, 3166, 3173, 3179, 3183, 3232, 3568, 3671
Zero-point energy: 156.6 kcal/mol
Entropy at 298.15 K (vibrations below 60 cm^-1 counted as 60): 513.5 J/(mol K)
Rotational constants (GHz): 1.038, 0.337, 0.289